Conformers (calculated, gas phase, atoms numbered as in the SMILES, hydrogens last, from a machine-learned potential, ±0.4 kJ/mol)

N/C(O)=C\C(=O)CC1CCC1

| conformer | shape | ΔE (kJ/mol) |
| --- | --- | --- |
| 1 | H12-N1-C2-O3 3°; N1-C2-O3-H14 180°; C2-C4-C5-O6 0°; C4-C5-C7-C8 -121°; C5-C7-C8-C9 174°; hydrogen bond N1-H···O6 1.83 Å | 0.0 |
| 2 | H12-N1-C2-O3 179°; N1-C2-O3-H14 180°; C2-C4-C5-O6 0°; C4-C5-C7-C8 -175°; C5-C7-C8-C9 70°; hydrogen bond N1-H···O6 1.86 Å | 0.6 |
| 3 | H12-N1-C2-O3 -179°; N1-C2-O3-H14 179°; C2-C4-C5-O6 -1°; C4-C5-C7-C8 -86°; C5-C7-C8-C9 -171°; hydrogen bond N1-H···O6 1.85 Å | 0.8 |
| 4 | H12-N1-C2-O3 -5°; N1-C2-O3-H14 180°; C2-C4-C5-O6 0°; C4-C5-C7-C8 -99°; C5-C7-C8-C9 -56°; hydrogen bond N1-H···O6 1.84 Å | 2.6 |
| 5 | H12-N1-C2-O3 179°; N1-C2-O3-H14 -180°; C2-C4-C5-O6 -1°; C4-C5-C7-C8 170°; C5-C7-C8-C9 -172°; hydrogen bond N1-H···O6 1.86 Å | 3.5 |

N/C(O)=C/C(=O)CF

| conformer | shape | ΔE (kJ/mol) |
| --- | --- | --- |
| 1 | H9-N1-C2-O3 -173°; N1-C2-O3-H11 -179°; C2-C4-C5-O6 0°; C4-C5-C7-F8 0°; hydrogen bond O3-H···O6 1.52 Å | 0.0 |
| 2 | H9-N1-C2-O3 -13°; N1-C2-O3-H11 -178°; C2-C4-C5-O6 1°; C4-C5-C7-F8 -174°; hydrogen bond O3-H···O6 1.56 Å | 14.8 |

N/C(O)=C\C(=O)CF

| conformer | shape | ΔE (kJ/mol) |
| --- | --- | --- |
| 1 | H9-N1-C2-O3 1°; N1-C2-O3-H11 -179°; C2-C4-C5-O6 0°; C4-C5-C7-F8 0°; hydrogen bond N1-H···O6 1.85 Å | 0.0 |
| 2 | H9-N1-C2-O3 3°; N1-C2-O3-H11 -180°; C2-C4-C5-O6 -1°; C4-C5-C7-F8 178°; hydrogen bond N1-H···O6 1.87 Å | 14.3 |
| 3 | H9-N1-C2-O3 -174°; N1-C2-O3-H11 -15°; C2-C4-C5-O6 3°; C4-C5-C7-F8 1°; hydrogen bond N1-H···O6 1.83 Å | 15.6 |
| 4 | H9-N1-C2-O3 32°; N1-C2-O3-H11 17°; C2-C4-C5-O6 -3°; C4-C5-C7-F8 -179°; hydrogen bond N1-H···O6 1.86 Å | 26.0 |